Bond lengths and angles (calculated, isolated molecules, atoms numbered as in the SMILES, hydrogens last):

C#CCC[C@@H](OC(C)=O)C(N)=O:

bond,length (Å)
C1#C2,1.206
C2-C3,1.462
C3-C4,1.530
C4-C5,1.509
C5-O6,1.447
O6-C7,1.343
C7-C8,1.497
C7=O9,1.208
C5-C10,1.534
C10-N11,1.351
C10=O12,1.216

angle,value (degrees)
C1-C2-C3,178.0
C2-C3-C4,112.7
C3-C4-C5,112.6
C4-C5-O6,107.1
C4-C5-C10,111.3
O6-C5-C10,109.4
C5-O6-C7,117.4
O6-C7-C8,110.9
O6-C7-O9,123.9
C8-C7-O9,125.2
C5-C10-N11,114.2
C5-C10-O12,122.0
N11-C10-O12,123.8

N#Cc1ccncc1C#N:

bond,length (Å)
N1#C2,1.157
C2-C3,1.434
C3:C4,1.390
C4:C5,1.389
C5:N6,1.335
N6:C7,1.330
C7:C8,1.397
C8-C9,1.431
C9#N10,1.158
C8:C3,1.400

angle,value (degrees)
N1-C2-C3,178.9
C2-C3-C4,120.4
C2-C3-C8,121.2
C4-C3-C8,118.4
C3-C4-C5,118.5
C4-C5-N6,123.8
C5-N6-C7,117.5
N6-C7-C8,123.5
C7-C8-C9,119.9
C7-C8-C3,118.3
C9-C8-C3,121.8
C8-C9-N10,178.8

C=C[C@H](C[C@H](C=C)C(=O)O)C(F)(F)F:

bond,length (Å)
C1=C2,1.331
C2-C3,1.500
C3-C4,1.534
C4-C5,1.520
C5-C6,1.510
C6=C7,1.331
C5-C8,1.515
C8=O9,1.203
C8-O10,1.348
C3-C11,1.515
C11-F12,1.336
C11-F13,1.338
C11-F14,1.343

angle,value (degrees)
C1-C2-C3,123.5
C2-C3-C4,112.3
C2-C3-C11,110.0
C4-C3-C11,109.5
C3-C4-C5,113.0
C4-C5-C6,114.1
C4-C5-C8,111.5
C6-C5-C8,107.9
C5-C6-C7,125.5
C5-C8-O9,126.0
C5-C8-O10,111.4
O9-C8-O10,122.6
C3-C11-F12,111.7
C3-C11-F13,111.8

C1C[C@@H]2CC[C@@]23SCOC[C@H]3C1:

bond,length (Å)
C1-C2,1.526
C2-C3,1.522
C3-C4,1.546
C4-C5,1.546
C5-C6,1.551
C6-S7,1.809
S7-C8,1.811
C8-O9,1.401
O9-C10,1.419
C10-C11,1.524
C11-C12,1.536
C12-C1,1.537
C6-C3,1.555
C11-C6,1.527

angle,value (degrees)
C2-C1-C12,111.1
C1-C2-C3,108.9
C2-C3-C4,119.8
C2-C3-C6,114.7
C4-C3-C6,88.8
C3-C4-C5,89.6
C4-C5-C6,88.9
C5-C6-S7,117.2
C5-C6-C3,89.1
C5-C6-C11,114.3
S7-C6-C3,113.8
S7-C6-C11,110.4
C3-C6-C11,110.5
C6-S7-C8,95.9

C1C[C@@H]2CC[C@]23SCOC[C@@H]3C1:

bond,length (Å)
C1-C2,1.540
C2-C3,1.508
C3-C4,1.542
C4-C5,1.559
C5-C6,1.550
C6-S7,1.826
S7-C8,1.839
C8-O9,1.401
O9-C10,1.422
C10-C11,1.536
C11-C12,1.544
C12-C1,1.539
C6-C3,1.529
C11-C6,1.520

angle,value (degrees)
C2-C1-C12,113.8
C1-C2-C3,104.2
C2-C3-C4,134.8
C2-C3-C6,114.6
C4-C3-C6,88.8
C3-C4-C5,85.7
C4-C5-C6,87.4
C5-C6-S7,108.8
C5-C6-C3,86.5
C5-C6-C11,128.6
S7-C6-C3,113.0
S7-C6-C11,107.1
C3-C6-C11,111.6
C6-S7-C8,93.8

C1C[C@@H]2CC[C@]23SCOC[C@H]3C1:

bond,length (Å)
C1-C2,1.569
C2-C3,1.508
C3-C4,1.543
C4-C5,1.566
C5-C6,1.566
C6-S7,1.839
S7-C8,1.828
C8-O9,1.403
O9-C10,1.429
C10-C11,1.514
C11-C12,1.525
C12-C1,1.559
C6-C3,1.520
C11-C6,1.532

angle,value (degrees)
C2-C1-C12,115.7
C1-C2-C3,104.0
C2-C3-C4,141.7
C2-C3-C6,113.4
C4-C3-C6,88.7
C3-C4-C5,84.5
C4-C5-C6,86.3
C5-C6-S7,105.3
C5-C6-C3,85.3
C5-C6-C11,133.0
S7-C6-C3,117.8
S7-C6-C11,104.2
C3-C6-C11,111.6
C6-S7-C8,90.7